## Computed bond lengths and angles (isolated molecules, atoms numbered as in the SMILES, hydrogens last)

### C[C@H](c1cn[nH]c1)c1cc2c(cc1[Si](C)(C)C)[C@H]1CC[C@@H]1CCC2

bond	length (Å)
C1-C2	1.531
C2-C3	1.505
C3:C4	1.414
C4:N5	1.329
N5:N6	1.342
N6:C7	1.352
C2-C8	1.516
C8:C9	1.398
C9:C10	1.389
C10:C11	1.405
C11:C12	1.388
C12:C13	1.407
C13-Si14	1.881
Si14-C15	1.871
Si14-C16	1.874
Si14-C17	1.872
C11-C18	1.491
C18-C19	1.542
C19-C20	1.549
C20-C21	1.543
C21-C22	1.508
C22-C23	1.529
C23-C24	1.539
C7:C3	1.379
C13:C8	1.403
C21-C18	1.545
C24-C10	1.511

angle	value (degrees)
C1-C2-C3	111.7
C1-C2-C8	111.2
C3-C2-C8	111.7
C2-C3-C4	128.4
C2-C3-C7	127.8
C4-C3-C7	103.8
C3-C4-N5	112.3
C4-N5-N6	104.0
N5-N6-C7	113.2
N6-C7-C3	106.7
C2-C8-C9	118.2
C2-C8-C13	122.2
C9-C8-C13	119.6
C8-C9-C10	122.5

### C[C@H](c1cn[nH]c1)c1cc2c(cc1[Si](C)(C)C)[C@@H]1CC[C@@H]1CCC2

bond	length (Å)
C1-C2	1.529
C2-C3	1.502
C3:C4	1.414
C4:N5	1.328
N5:N6	1.343
N6:C7	1.354
C2-C8	1.519
C8:C9	1.395
C9:C10	1.390
C10:C11	1.401
C11:C12	1.392
C12:C13	1.404
C13-Si14	1.881
Si14-C15	1.873
Si14-C16	1.873
Si14-C17	1.870
C11-C18	1.505
C18-C19	1.550
C19-C20	1.542
C20-C21	1.545
C21-C22	1.517
C22-C23	1.531
C23-C24	1.535
C7:C3	1.378
C13:C8	1.404
C21-C18	1.565
C24-C10	1.503

angle	value (degrees)
C1-C2-C3	111.9
C1-C2-C8	110.8
C3-C2-C8	111.3
C2-C3-C4	127.2
C2-C3-C7	129.0
C4-C3-C7	103.8
C3-C4-N5	112.3
C4-N5-N6	104.1
N5-N6-C7	113.1
N6-C7-C3	106.7
C2-C8-C9	118.1
C2-C8-C13	122.4
C9-C8-C13	119.5
C8-C9-C10	122.5

### C[C@H](c1cnc(N(C)C)nc1C#N)n1ncnc1C(F)(F)CN

bond	length (Å)
C1-C2	1.522
C2-C3	1.504
C3:C4	1.397
C4:N5	1.322
N5:C6	1.353
C6-N7	1.354
N7-C8	1.450
N7-C9	1.450
C6:N10	1.344
N10:C11	1.331
C11-C12	1.448
C12#N13	1.157
C2-N14	1.465
N14:N15	1.353
N15:C16	1.321
C16:N17	1.354
N17:C18	1.320
C18-C19	1.505
C19-F20	1.350
C19-F21	1.369
C19-C22	1.516
C22-N23	1.453
C11:C3	1.389
C18:N14	1.348

angle	value (degrees)
C1-C2-C3	112.2
C1-C2-N14	110.1
C3-C2-N14	111.2
C2-C3-C4	123.1
C2-C3-C11	122.7
C4-C3-C11	114.2
C3-C4-N5	123.7
C4-N5-C6	116.6
N5-C6-N7	117.3
N5-C6-N10	125.2
N7-C6-N10	117.5
C6-N7-C8	119.9
C6-N7-C9	119.9
C8-N7-C9	116.8

### C[C@](c1cnc[nH]1)([C@H]1CCC[C@H](C(F)(F)F)C1)[Si](C)(C)C

bond	length (Å)
C1-C2	1.535
C2-C3	1.500
C3:C4	1.371
C4:N5	1.380
N5:C6	1.308
C6:N7	1.363
C2-C8	1.553
C8-C9	1.528
C9-C10	1.526
C10-C11	1.526
C11-C12	1.532
C12-C13	1.513
C13-F14	1.346
C13-F15	1.340
C13-F16	1.340
C12-C17	1.532
C2-Si18	1.923
Si18-C19	1.874
Si18-C20	1.874
Si18-C21	1.867
N7:C3	1.381
C17-C8	1.533

angle	value (degrees)
C1-C2-C3	108.2
C1-C2-C8	112.5
C1-C2-Si18	108.0
C3-C2-C8	109.0
C3-C2-Si18	106.3
C8-C2-Si18	112.6
C2-C3-C4	132.6
C2-C3-N7	123.1
C4-C3-N7	104.2
C3-C4-N5	111.3
C4-N5-C6	105.0
N5-C6-N7	111.8
C6-N7-C3	107.7
C2-C8-C9	114.6

### C[C@](c1cnc[nH]1)([C@@H]1CCC[C@H](C(F)(F)F)C1)[Si](C)(C)C

bond	length (Å)
C1-C2	1.536
C2-C3	1.499
C3:C4	1.371
C4:N5	1.380
N5:C6	1.308
C6:N7	1.363
C2-C8	1.554
C8-C9	1.531
C9-C10	1.524
C10-C11	1.524
C11-C12	1.526
C12-C13	1.509
C13-F14	1.340
C13-F15	1.341
C13-F16	1.342
C12-C17	1.529
C2-Si18	1.924
Si18-C19	1.872
Si18-C20	1.876
Si18-C21	1.867
N7:C3	1.381
C17-C8	1.529

angle	value (degrees)
C1-C2-C3	108.1
C1-C2-C8	112.0
C1-C2-Si18	108.0
C3-C2-C8	109.0
C3-C2-Si18	106.4
C8-C2-Si18	113.2
C2-C3-C4	132.7
C2-C3-N7	123.0
C4-C3-N7	104.2
C3-C4-N5	111.3
C4-N5-C6	105.0
N5-C6-N7	111.7
C6-N7-C3	107.8
C2-C8-C9	113.0